## Geometry, calculated (gas phase, Å, at the energy minimum)

15
C6H7NO
H -1.658 -1.125 1.317
C -0.033 -1.022 -0.195
C -0.671 -0.727 1.128
O 0.762 0.919 2.057
C 0.079 0.900 -1.712
H 1.439 0.538 -0.156
C -0.602 1.646 -2.368
H -0.622 -1.636 -0.863
H -1.190 2.310 -2.952
N 0.407 -1.716 1.001
H 1.568 -0.564 -1.519
C -0.364 0.564 1.785
H -1.229 1.204 2.017
H 1.253 -1.267 1.351
C 0.860 -0.023 -0.890

Structure: C#CC[C@H]1N[C@H]1C=O

22
C8H11F3
F 1.628 -3.537 -1.936
H -0.737 2.992 0.472
H 1.598 2.655 1.271
C -0.282 2.001 0.402
H 1.343 0.909 1.325
H -1.866 1.054 1.572
C -1.174 -0.470 0.166
F 2.858 -2.740 -0.366
H 0.447 -0.167 -1.274
H -1.922 0.785 -1.503
C 0.623 -2.058 -0.427
C 0.027 -0.875 -0.570
F 2.269 -1.481 -2.013
C -2.177 0.445 -0.509
H 0.112 1.922 -0.612
C 0.850 1.877 1.414
H -1.584 -1.226 0.821
H -3.224 0.241 -0.350
C -1.355 0.967 0.621
H 0.259 -2.814 0.254
C 1.840 -2.442 -1.189
H 0.467 1.962 2.431

Structure: CC[C@H]1C[C@H]1/C=C/C(F)(F)F

22
C8H11F3
H -2.027 -1.213 -0.686
H -0.124 1.141 0.007
H 2.342 -1.855 0.832
F -0.645 1.326 -4.001
H 3.330 -0.508 1.393
H 1.310 -0.768 2.849
H -0.300 -1.720 1.114
C 2.364 -0.774 0.966
C -1.358 0.034 -2.197
F 0.763 1.058 -2.392
C -1.328 0.161 1.587
F -0.928 2.357 -2.130
C 1.218 -0.317 1.858
C -0.125 -0.663 1.275
C -1.406 -0.355 -0.921
C -0.544 1.191 -2.674
H -1.914 -0.481 -2.966
C -0.698 0.249 0.211
H -2.288 -0.329 1.659
H -1.200 1.016 2.233
H 1.268 0.765 2.004
H 2.290 -0.314 -0.020

Structure: CC[C@H]1C[C@@H]1/C=C\C(F)(F)F

20
C6H9NO4
C -1.600 0.530 -1.228
C -0.153 0.799 -0.790
H 2.444 0.183 2.783
H -3.421 -0.187 -2.961
H 3.615 -1.799 2.408
C 1.518 0.197 0.879
O -2.375 -0.105 -0.557
H -3.923 1.291 -2.123
H -3.298 1.389 -3.795
N 3.196 -1.323 1.621
C 2.075 -0.548 2.057
H -0.412 -0.671 0.826
O 0.530 1.599 -1.387
O -1.877 1.082 -2.400
C -3.225 0.875 -2.844
H 2.892 -2.025 0.959
H 0.427 -0.834 3.073
O 1.111 -1.386 2.685
C 0.286 0.029 0.392
H 2.189 0.902 0.402

Structure: COC(=O)C(=O)/C=C/[C@H](N)O

20
C6H9NO4
H -0.861 2.689 -0.997
C -1.079 -3.937 0.960
H 1.091 4.116 -0.850
H -1.905 -3.703 1.626
H -1.810 0.485 -0.952
H 2.163 0.850 -0.913
C 1.110 2.247 -0.109
H -1.471 -4.330 0.026
O 1.110 -0.613 0.074
C -0.261 1.871 -0.613
H 1.280 1.784 0.865
H 2.062 3.930 0.441
O 2.114 1.808 -1.017
C -0.977 -1.769 0.144
O -0.300 -2.758 0.707
O -2.146 -1.799 -0.149
C -0.089 -0.542 -0.114
H -0.396 -4.639 1.420
C -0.800 0.642 -0.607
N 1.165 3.668 0.056

Structure: COC(=O)C(=O)/C=C\[C@H](N)O